**Reaction energies, calculated (gas phase, 298.15 K, ±2 kJ/mol)**

reaction: heat of reaction (kJ/mol); Gibbs energy of reaction (kJ/mol)
CCC(CO)C(F)(F)F + CCO -> OCCCC(CO)C(F)(F)F + C: -14; -1
C=C(CCCO)C(F)(F)F + O -> OCCCC(CO)C(F)(F)F: -41; 9
C=CCC(CO)C(F)(F)F + O -> OCCCC(CO)C(F)(F)F: -38; 13
O=CCCC(CO)C(F)(F)F + [H][H] -> OCCCC(CO)C(F)(F)F: -73; -35
OCCCC(C(O)Cl)C(F)(F)F + Cl -> OCCCC(CO)C(F)(F)F + ClCl: 126; 126
CC(CO)C(F)(F)F + CCCO -> OCCCC(CO)C(F)(F)F + C: -13; 1
O=CC(CCCO)C(F)(F)F + [H][H] -> OCCCC(CO)C(F)(F)F: -81; -44
OCCCC(Cl)(CO)C(F)(F)F + Cl -> OCCCC(CO)C(F)(F)F + ClCl: 110; 105
CCCC(F)F + CO -> OCCCC(F)F + C: -25; -17
OC(Cl)CCC(F)F + Cl -> OCCCC(F)F + ClCl: 143; 139
O=CCCC(F)F + [H][H] -> OCCCC(F)F: -69; -34
CCC(F)F + CCO -> OCCCC(F)F + C: -11; -3
OCCCC(F)(F)Cl + Cl -> OCCCC(F)F + ClCl: 127; 122
C=CCC(F)F + O -> OCCCC(F)F: -38; 8
O=CCCC1CCC1 + [H][H] -> OCCCC1CCC1: -68; -32
CCCCCCCO -> OCCCC1CCC1 + [H][H]: 141; 112
C=CCC1CCC1 + O -> OCCCC1CCC1: -34; 12
CCC1CCC1 + CCO -> OCCCC1CCC1 + C: -11; -3
OC(Cl)CCC1CCC1 + Cl -> OCCCC1CCC1 + ClCl: 147; 144
OCCCC1CCC1Cl + Cl -> OCCCC1CCC1 + ClCl: 139; 136
CC1CCC1 + CCCO -> OCCCC1CCC1 + C: -12; -4
CCC(C)CCCO -> OCCCC1CCC1 + [H][H]: 144; 114